Calculated effects of one substituent (gas phase, 298.15 K, from a machine-learned potential, ±0.5 kcal/mol)

**Bond dissociation enthalpy**

substituent	molecule	product	bond dissociation enthalpy (kcal/mol)
dimethylamino	CCCNCN(C)C	CC[CH]NCN(C)C + [H]	92.0
formyl	CCCNCC=O	CC[CH]NCC=O + [H]	91.7
acetyl	CCCNCC(C)=O	CC[CH]NCC(C)=O + [H]	91.5
methoxycarbonyl	CCCNCC(=O)OC	CC[CH]NCC(=O)OC + [H]	92.1
benzyl	CCCNCCc1ccccc1	CC[CH]NCCc1ccccc1 + [H]	91.9
carboxy	CCCNCC(=O)O	CC[CH]NCC(=O)O + [H]	92.6
carbamoyl	CCCNCC(N)=O	CC[CH]NCC(N)=O + [H]	93.1
H	CCCNC	CC[CH]NC + [H]	91.7
cyclopropyl	CCCNCC1CC1	CC[CH]NCC1CC1 + [H]	92.6
vinyl	C=CCNCCC	C=CCN[CH]CC + [H]	91.7
cyano	CCCNCC#N	CC[CH]NCC#N + [H]	93.6
nitro	CCCNC[N+](=O)[O-]	CC[CH]NC[N+](=O)[O-] + [H]	94.1

substituent	molecule	product	bond dissociation enthalpy (kcal/mol)
cyano	N#Cc1ccc(CO)cn1	N#Cc1ccc(CO)[c]n1 + [H]	107.2
methoxy	COc1ccc(CO)cn1	COc1ccc(CO)[c]n1 + [H]	108.0
nitro	O=[N+]([O-])c1ccc(CO)cn1	O=[N+]([O-])c1ccc(CO)[c]n1 + [H]	107.9
methylsulfonyl	CS(=O)(=O)c1ccc(CO)cn1	CS(=O)(=O)c1ccc(CO)[c]n1 + [H]	107.7
hydroxy	OCc1ccc(O)nc1	OCc1[c]nc(O)cc1 + [H]	108.5
methylthio	CSc1ccc(CO)cn1	CSc1ccc(CO)[c]n1 + [H]	107.6
ethynyl	C#Cc1ccc(CO)cn1	C#Cc1ccc(CO)[c]n1 + [H]	106.8
cyclopropyl	OCc1ccc(C2CC2)nc1	OCc1[c]nc(C2CC2)cc1 + [H]	106.8
methoxycarbonyl	COC(=O)c1ccc(CO)cn1	COC(=O)c1ccc(CO)[c]n1 + [H]	106.8
ethyl	CCc1ccc(CO)cn1	CCc1ccc(CO)[c]n1 + [H]	106.6
trifluoromethyl	OCc1ccc(C(F)(F)F)nc1	OCc1[c]nc(C(F)(F)F)cc1 + [H]	107.3
aminomethyl	NCc1ccc(CO)cn1	NCc1ccc(CO)[c]n1 + [H]	106.7

**Oxidation of the C(=O)-H group with hydrogen peroxide with OO**

substituent	molecule	product	reaction enthalpy (kcal/mol)
4-aminophenyl	CC(C)C(C=O)Cc1ccc(N)cc1	CC(C)C(Cc1ccc(N)cc1)C(=O)O + O	-89.3
2-furyl	CC(C)C(C=O)Cc1ccco1	CC(C)C(Cc1ccco1)C(=O)O + O	-88.8
dihydroxyboryl	CC(C)C(C=O)CB(O)O	CC(C)C(CB(O)O)C(=O)O + O	-87.3
chloro	CC(C)C(C=O)CCl	CC(C)C(CCl)C(=O)O + O	-89.0
H	CC(C)C(C)C=O	CC(C)C(C)C(=O)O + O	-88.5
mercapto	CC(C)C(C=O)CS	CC(C)C(CS)C(=O)O + O	-87.9